Calculated reaction energies (isolated molecules, 298.15 K, ±0.02 eV):

reaction	type	heat of reaction (eV)
CC(=O)OCN=[N+]=[N-] + [H][H] → CC(=O)OCN + N#N	reduction of the azide with hydrogen	-3.473
CC(=O)OCN=[N+]=[N-] + C → CC + [N-]=[N+]=NCOC=O	exchange of groups with methane	0.456
CC(=O)OCN=[N+]=[N-] + C#C → CC(=O)OCn1ccnn1	addition of acetylene to the azide	-2.837
CC(=O)OCN=[N+]=[N-] + ClCl → [N-]=[N+]=NCOC(=O)CCl + Cl	chlorination of a saturated carbon	-0.974
CC(=O)OCN=[N+]=[N-] + ClCl → CC(=O)OC(Cl)N=[N+]=[N-] + Cl	chlorination of a saturated carbon	-1.240
CC(=O)OCN=[N+]=[N-] + O → CC(=O)O + [N-]=[N+]=NCO	hydrolysis of the C(=O)-O bond	0.078
CC(C)(C)CN=[N+]=[N-] + ClCl → CC(C)(C)C(Cl)N=[N+]=[N-] + Cl	chlorination of a saturated carbon	-1.334
CC(C)(C)CN=[N+]=[N-] + [H][H] → CC(C)(C)CN + N#N	reduction of the azide with hydrogen	-3.261
CC(C)(C)CN=[N+]=[N-] + C → CC(C)(C)C + CN=[N+]=[N-]	exchange of groups with methane	0.209
CC(C)(C)CN=[N+]=[N-] + C#C → CC(C)(C)Cn1ccnn1	addition of acetylene to the azide	-2.881
CC(C)(C)CN=[N+]=[N-] + ClCl → CC(C)(CCl)CN=[N+]=[N-] + Cl	chlorination of a saturated carbon	-1.253
CC(C)(C)CN=[N+]=[N-] + C → CC(C)C + CCN=[N+]=[N-]	exchange of groups with methane	0.237
CC(C)CN=[N+]=[N-] + ClCl → CC(C)(Cl)CN=[N+]=[N-] + Cl	chlorination of a saturated carbon	-1.410
CC(C)CN=[N+]=[N-] + [H][H] → CC(C)CN + N#N	reduction of the azide with hydrogen	-3.266
CC(C)CN=[N+]=[N-] + C#C → CC(C)Cn1ccnn1	addition of acetylene to the azide	-2.886
CC(C)CN=[N+]=[N-] + C → CCC + CCN=[N+]=[N-]	exchange of groups with methane	0.199
CC(C)CN=[N+]=[N-] + ClCl → CC(CCl)CN=[N+]=[N-] + Cl	chlorination of a saturated carbon	-1.245
CN(C)CN=[N+]=[N-] + ClCl → CN(CCl)CN=[N+]=[N-] + Cl	chlorination of a saturated carbon	-1.432
CN(C)CN=[N+]=[N-] + [H][H] → CN(C)CN + N#N	reduction of the azide with hydrogen	-3.307
CN(C)CN=[N+]=[N-] + ClCl → CN(C)C(Cl)N=[N+]=[N-] + Cl	chlorination of a saturated carbon	-1.468
CN(C)CN=[N+]=[N-] + C#C → CN(C)Cn1ccnn1	addition of acetylene to the azide	-2.866
CN=[N+]=[N-] + [H][H] → CN + N#N	reduction of the azide with hydrogen	-3.295
CN=[N+]=[N-] + ClCl → [N-]=[N+]=NCCl + Cl	chlorination of a saturated carbon	-1.231
COCCN=[N+]=[N-] + C → CCN=[N+]=[N-] + COC	exchange of groups with methane	0.238
COCCN=[N+]=[N-] + C → CCOC + CN=[N+]=[N-]	exchange of groups with methane	0.196
COCCN=[N+]=[N-] + ClCl → COCC(Cl)N=[N+]=[N-] + Cl	chlorination of a saturated carbon	-1.251
COCCN=[N+]=[N-] + ClCl → [N-]=[N+]=NCCOCCl + Cl	chlorination of a saturated carbon	-1.391
COCCN=[N+]=[N-] + C#C → COCCn1ccnn1	addition of acetylene to the azide	-2.884
COCCN=[N+]=[N-] + [H][H] → COCCN + N#N	reduction of the azide with hydrogen	-3.318